Torsional profiles of CC(C)[C@@H]1CC(=O)NC1=O (computed, gas phase, the rest relaxed at each angle, atoms numbered as in the SMILES, hydrogens last, from a machine-learned potential, ±0.1 kcal/mol)

C1-C2-C4-C5 angle (degrees): torsional energy (kcal/mol)
-150: 2.8
-120: 4.5
-90: 1.6
-60: 0.0
-30: 3.9
0: 7.7
30: 4.0
60: 0.4
90: 2.3
120: 5.1
150: 2.3
180: 1.1